# Heats of reaction (calculated, isolated molecules, 298.15 K, from a machine-learned potential, ±3 kJ/mol)

reaction                                                                                          ΔH (kJ/mol)  ΔG (kJ/mol)
Cc1c(C2CC2)cccc1[N+](=O)[O-] + O (water) -> Cc1ccccc1C1CC1 + O[N+](=O)[O-] (nitric acid)          117          111
Cc1cccc([N+](=O)[O-])c1C1CC1 + O (water) -> Cc1ccccc1C1CC1 + O[N+](=O)[O-] (nitric acid)          116          109
Cc1c(Cl)cccc1C1CC1 + Cl (hydrogen chloride) -> Cc1ccccc1C1CC1 + ClCl (chlorine)                   123          121
Cc1ccccc1C1CC1Cl + Cl (hydrogen chloride) -> Cc1ccccc1C1CC1 + ClCl (chlorine)                     121          119
Cc1ccccc1C(C)C -> Cc1ccccc1C1CC1 + [H][H] (hydrogen)                                              150          116
CCCc1ccccc1C -> Cc1ccccc1C1CC1 + [H][H] (hydrogen)                                                150          118
ClCc1ccccc1C1CC1 + Cl (hydrogen chloride) -> Cc1ccccc1C1CC1 + ClCl (chlorine)                     116          113
Cc1ccc(Cl)cc1C1CC1 + Cl (hydrogen chloride) -> Cc1ccccc1C1CC1 + ClCl (chlorine)                   125          123
Cc1ccccc1C(=O)O + O (water) -> Cc1ccccc1C=O + OO (hydrogen peroxide)                              361          355
C=O (formaldehyde) + Cc1ccccc1C -> Cc1ccccc1C=O + C (methane)                                     -49          -44
Cc1ccc([N+](=O)[O-])cc1C=O + O (water) -> Cc1ccccc1C=O + O[N+](=O)[O-] (nitric acid)              124          119
Cc1ccccc1C(O)C#N -> Cc1ccccc1C=O + C#N (hydrogen cyanide)                                         37           -9
Cc1cccc(Cl)c1C=O + Cl (hydrogen chloride) -> Cc1ccccc1C=O + ClCl (chlorine)                       110          109
Cc1ccccc1C(O)O -> Cc1ccccc1C=O + O (water)                                                        14           -32
Cc1ccccc1CO -> Cc1ccccc1C=O + [H][H] (hydrogen)                                                   61           26
Cc1cc(Cl)ccc1CO + Cl (hydrogen chloride) -> Cc1ccccc1CO + ClCl (chlorine)                         124          122
Cc1ccccc1C(O)Cl + Cl (hydrogen chloride) -> Cc1ccccc1CO + ClCl (chlorine)                         137          134
CO (methanol) + Cc1ccccc1C -> Cc1ccccc1CO + C (methane)                                           -19          -12
Cc1ccccc1C=O + [H][H] (hydrogen) -> Cc1ccccc1CO                                                   -61          -26
Cc1ccc([N+](=O)[O-])cc1CO + O (water) -> Cc1ccccc1CO + O[N+](=O)[O-] (nitric acid)                128          123
Cc1cccc(Cl)c1CO + Cl (hydrogen chloride) -> Cc1ccccc1CO + ClCl (chlorine)                         122          119
OCc1ccccc1CCl + Cl (hydrogen chloride) -> Cc1ccccc1CO + ClCl (chlorine)                           115          113
Cc1c(CO)cccc1[N+](=O)[O-] + O (water) -> Cc1ccccc1CO + O[N+](=O)[O-] (nitric acid)                115          108
Cc1ccc(Cl)cc1Cc1ccccc1 + Cl (hydrogen chloride) -> Cc1ccccc1Cc1ccccc1 + ClCl (chlorine)           124          121
Cc1ccccc1C(Cl)c1ccccc1 + Cl (hydrogen chloride) -> Cc1ccccc1Cc1ccccc1 + ClCl (chlorine)           116          113
Cc1ccccc1Cc1ccccc1[N+](=O)[O-] + O (water) -> Cc1ccccc1Cc1ccccc1 + O[N+](=O)[O-] (nitric acid)    119          112
ClCc1ccccc1Cc1ccccc1 + Cl (hydrogen chloride) -> Cc1ccccc1Cc1ccccc1 + ClCl (chlorine)             116          113
Cc1ccc([N+](=O)[O-])cc1Cc1ccccc1 + O (water) -> Cc1ccccc1Cc1ccccc1 + O[N+](=O)[O-] (nitric acid)  131          125
Cc1ccccc1 (toluene) + Cc1ccccc1C -> Cc1ccccc1Cc1ccccc1 + C (methane)                              -12          0
Cc1cc(Cl)ccc1Cc1ccccc1 + Cl (hydrogen chloride) -> Cc1ccccc1Cc1ccccc1 + ClCl (chlorine)           124          122
Cc1cc([N+](=O)[O-])ccc1Cl + O (water) -> Cc1ccccc1Cl + O[N+](=O)[O-] (nitric acid)                126          120
Cc1cc(Cl)ccc1Cl + Cl (hydrogen chloride) -> Cc1ccccc1Cl + ClCl (chlorine)                         121          119
Cc1ccc([N+](=O)[O-])cc1Cl + O (water) -> Cc1ccccc1Cl + O[N+](=O)[O-] (nitric acid)                124          118
ClCc1ccccc1Cl + Cl (hydrogen chloride) -> Cc1ccccc1Cl + ClCl (chlorine)                           109          107
Cc1cccc([N+](=O)[O-])c1F + O (water) -> Cc1ccccc1F + O[N+](=O)[O-] (nitric acid)                  99           93
Cc1cccc(Cl)c1F + Cl (hydrogen chloride) -> Cc1ccccc1F + ClCl (chlorine)                           112          110
Cc1ccc(Cl)cc1F + Cl (hydrogen chloride) -> Cc1ccccc1F + ClCl (chlorine)                           120          118
Fc1ccccc1CCl + Cl (hydrogen chloride) -> Cc1ccccc1F + ClCl (chlorine)                             109          106
Cc1ccc([N+](=O)[O-])cc1F + O (water) -> Cc1ccccc1F + O[N+](=O)[O-] (nitric acid)                  125          119